Calculated geometry and vibrations (isolated molecules, Å, at the energy minimum)

**C#CC/C=C/C=C\C=C/Oc1ccccc1, C15H14O**

Frequencies (harmonic, cm-1): 19, 28, 35, 54, 64, 116, 159, 163, 168, 201, 264, 284, 324, 369, 388, 420, 426, 487, 520, 554, 610, 622, 644, 651, 659, 703, 734, 755, 768, 795, 837, 841, 861, 889, 912, 936, 964, 978, 981, 999, 1000, 1014, 1019, 1044, 1051, 1095, 1102, 1171, 1178, 1187, 1238, 1246, 1259, 1283, 1293, 1324, 1341, 1353, 1360, 1394, 1470, 1474, 1491, 1530, 1621, 1640, 1649, 1695, 1700, 2178, 3029, 3058, 3150, 3156, 3177, 3181, 3185, 3189, 3192, 3203, 3208, 3211, 3214, 3463
Zero-point energy: 635.2 kJ/mol
Entropy at 298.15 K (vibrations below 60 cm^-1 counted as 60): 527.6 J/(mol K)
Rotational constants (GHz): 1.740, 0.147, 0.139

30
C#CC/C=C/C=C\C=C/Oc1ccccc1 C15H14O
C -4.886 -3.010 -0.117
C -5.133 -2.050 -0.802
C -5.421 -0.880 -1.627
C -4.302 0.121 -1.698
C -3.121 0.010 -1.077
C -2.081 1.014 -1.184
C -0.870 0.965 -0.589
C -0.390 -0.109 0.254
C 0.804 -0.102 0.861
O 1.630 0.984 0.790
C 2.978 0.762 0.932
C 3.726 1.812 1.452
C 5.098 1.668 1.592
C 5.725 0.482 1.218
C 4.967 -0.557 0.695
C 3.589 -0.424 0.542
H -4.676 -3.861 0.483
H -6.319 -0.389 -1.243
H -5.674 -1.212 -2.637
H -4.501 0.994 -2.311
H -2.940 -0.867 -0.468
H -2.309 1.877 -1.799
H -0.186 1.788 -0.746
H -1.008 -0.977 0.429
H 1.156 -0.916 1.481
H 3.219 2.721 1.743
H 5.680 2.482 2.000
H 6.793 0.372 1.331
H 5.446 -1.477 0.390
H 3.004 -1.221 0.106

**C#CC/C=C/C=C\C=C\Oc1ccccc1, C15H14O**

Frequencies (harmonic, cm-1): 17, 21, 26, 46, 66, 134, 154, 158, 196, 214, 265, 273, 321, 324, 390, 418, 424, 492, 496, 511, 623, 637, 644, 647, 656, 670, 706, 749, 788, 818, 825, 844, 849, 889, 929, 940, 963, 980, 983, 1003, 1008, 1020, 1042, 1048, 1066, 1090, 1138, 1171, 1178, 1184, 1236, 1238, 1254, 1286, 1303, 1316, 1344, 1345, 1358, 1369, 1453, 1473, 1488, 1528, 1623, 1642, 1644, 1688, 1701, 2178, 3028, 3057, 3148, 3150, 3168, 3177, 3185, 3194, 3202, 3204, 3206, 3209, 3214, 3461
Zero-point energy: 634.6 kJ/mol
Entropy at 298.15 K (vibrations below 60 cm^-1 counted as 60): 525.6 J/(mol K)
Rotational constants (GHz): 0.654, 0.322, 0.233

30
C#CC/C=C/C=C\C=C\Oc1ccccc1 C15H14O
C -2.949 1.082 -1.360
C -3.028 1.846 -0.432
C -3.099 2.761 0.705
C -1.927 2.670 1.643
C -0.888 1.838 1.495
C 0.219 1.769 2.428
C 1.269 0.926 2.325
C 1.473 -0.041 1.267
C 2.533 -0.861 1.274
O 2.835 -1.812 0.345
C 1.935 -1.963 -0.698
C 2.185 -1.319 -1.900
C 1.308 -1.509 -2.963
C 0.194 -2.329 -2.815
C -0.043 -2.965 -1.600
C 0.829 -2.784 -0.533
H -2.881 0.410 -2.179
H -4.021 2.567 1.258
H -3.187 3.784 0.330
H -1.962 3.338 2.497
H -0.880 1.181 0.635
H 0.186 2.444 3.274
H 2.030 0.965 3.097
H 0.755 -0.106 0.462
H 3.283 -0.842 2.051
H 3.056 -0.686 -1.990
H 1.497 -1.016 -3.906
H -0.482 -2.477 -3.645
H -0.905 -3.605 -1.483
H 0.664 -3.267 0.419